Car of single atoms of O and Si, Si11O15, calculated

Start (Å):
Si -5.80 -0.03 -0.05
O -4.10 0.08 -0.01
O -2.33 0.00 -0.04
Si -0.59 -0.04 -0.03
O 0.98 -0.02 -0.08
Si 2.76 0.03 0.00
O 4.46 -0.03 -0.04
Si 5.84 0.32 0.01
Si 5.83 2.09 0.02
O 4.31 2.30 0.06
O 2.68 2.53 -0.03
O 2.12 4.11 -0.04
O 0.79 4.60 0.08
O -0.98 4.61 0.00
Si -2.48 4.31 -0.02
O -3.23 2.75 -0.07
Si -4.72 2.30 0.00
Si -5.69 1.54 0.05
O -1.80 -1.83 0.10
O -5.19 -1.72 -0.05
O -4.44 -3.09 -0.06
Si -2.73 -3.13 0.03
Si 5.03 -1.70 -0.00
O 1.95 -1.61 0.04
Si 2.71 -3.30 -0.01
O 4.26 -3.16 0.02

Relaxed: Si11O13 and O2
Energy released: 8099 kJ/mol, ±2%

* * *

Cube of single atoms of O and Si, Si9O10

Start (Å):
O (-0.02, -0.04, -0.09); Si (1.77, -0.03, 0.06); O (3.78, -0.01, 0.07); Si (3.83, 1.68, 0.06); O (3.81, 3.47, -0.05); Si (2.46, 3.91, 0.04); O (0.65, 3.80, 0.07); Si (0.04, 2.77, 0.05); O (0.05, 0.00, 2.89); Si (2.69, -0.08, 3.79); O (3.86, 0.54, 3.87); Si (3.79, 2.47, 3.95); O (3.37, 3.81, 3.85); Si (1.67, 3.90, 3.80); O (-0.13, 3.74, 3.96); Si (0.05, 1.75, 3.73); O (3.84, 0.01, 1.92); Si (3.92, 3.80, 2.01); O (0.11, 3.87, 1.81)

Relaxed: Si9O10
Energy released: 1232 kcal/mol, ±2%

Relaxed positions (Å):
O (2.02, 0.88, 0.67); Si (3.23, 0.28, 1.61); O (4.38, -0.15, 0.55); Si (4.78, 0.68, -0.84); O (3.73, 1.99, -0.89); Si (2.46, 2.37, 0.07); O (1.14, 2.99, -0.64); Si (-0.42, 3.01, -0.03); O (0.71, 0.89, 3.34); Si (1.18, -0.69, 3.50); O (3.79, 1.54, 2.50); Si (2.95, 3.00, 2.25); O (2.10, 5.18, 4.20); Si (0.58, 4.81, 4.78); O (0.20, 3.40, 4.06); Si (0.77, 2.44, 2.85); O (2.56, -0.83, 2.58); Si (3.63, 4.89, 3.66); O (-0.24, 2.68, 1.57)

* * *

Spiral of single atoms of Cl and Na, Na11Cl17

Start (Å):
Cl (-2.58, -0.02, 0.04); Cl (-2.07, -2.59, 0.04); Cl (0.31, -3.98, 0.06); Cl (2.80, -3.39, 0.03); Na (4.59, -1.41, 0.15); Na (5.26, 1.08, 0.02); Cl (4.38, 3.61, -0.16); Na (2.62, 5.48, 0.01); Cl (0.06, 6.33, -0.03); Cl (-2.55, 6.15, 0.06); Na (-4.91, 5.17, 0.01); Na (-6.59, 3.08, 0.01); Cl (-7.49, 0.50, 0.05); Cl (-7.62, -2.04, 0.03); Na (-6.82, -4.66, -0.06); Na (-5.04, -6.60, -0.05); Cl (-2.96, -8.03, -0.06); Cl (-0.44, -8.84, -0.01); Na (2.16, -8.94, -0.01); Cl (4.78, -8.13, 0.02); Cl (6.88, -6.58, -0.03); Cl (8.67, -4.62, 0.05); Na (9.80, -2.17, -0.02); Na (10.15, 0.39, -0.04); Cl (10.01, 3.18, 0.11); Na (9.03, 5.56, -0.04); Cl (7.54, 7.68, 0.11); Cl (5.69, 9.60, -0.07)

Relaxed: Na11Cl17
Energy released: 2829 kJ/mol, ±2%

Relaxed positions (Å):
Cl -0.62 0.66 1.81
Cl 0.87 -0.67 1.76
Cl 3.42 -2.34 0.70
Cl 2.54 -4.79 -1.75
Na 1.11 -2.96 -0.57
Na 4.08 0.01 -0.27
Cl 2.06 1.42 -1.22
Na 0.09 2.69 -0.15
Cl -2.05 6.29 -2.37
Cl -2.27 3.49 0.59
Na -1.06 5.99 0.56
Na -4.22 5.04 1.14
Cl -3.15 7.29 1.21
Cl 0.20 -4.42 1.40
Na -0.84 -6.71 1.19
Na 2.16 -9.18 1.49
Cl -0.34 -9.16 1.20
Cl 3.77 -7.28 1.89
Na 2.81 -5.04 0.96
Cl 5.67 -5.96 0.37
Cl 6.91 -4.81 -0.76
Cl 5.52 -0.95 -2.40
Na 4.64 -3.26 -1.59
Na 6.55 1.31 -2.11
Cl 5.58 2.28 0.03
Na 3.37 3.57 -0.47
Cl 1.30 5.03 0.01
Cl -2.42 8.25 -2.42

Heated to 2200 K, 1.5 ps at each temperature: Na9Cl9, Na2Cl2 and 3 Cl2 (chlorine)